Electron affinities of radicals (computed, isolated molecules, 298.15 K, ±0.02 eV)

radical: anion; electron affinity (eV)
C=C[N]C(N)=S: C=C[N-]C(N)=S; 2.745
C=CNC([NH])=S: C=CNC([NH-])=S; 3.055
CC#C[N]C(=S)NCc1ccccc1: CC#C[N-]C(=S)NCc1ccccc1; 2.975
CC#CNC(=S)[N]Cc1ccccc1: CC#CNC(=S)[N-]Cc1ccccc1; 3.236
CC#C[N]C(=S)NS: CC#C[N-]C(=S)NS; 3.061
CC#CNC(=S)[N]S: CC#CNC(=S)[N-]S; 2.822
CC#CNC(=S)N[S]: CC#CNC(=S)N[S-]; 2.703